Conformers (computed, gas phase, atoms numbered as in the SMILES, hydrogens last, ±0.4 kJ/mol)

O=[N+]([O-])[C@H](O)/C=C/C(F)F

conformer: shape, ΔE (kJ/mol)
1: O1-N2-C4-O5 -161°; N2-C4-O5-H12 -35°; N2-C4-C6-C7 126°; C6-C7-C8-F9 122°; hydrogen bond O5-H···O3 2.09 Å, 0.00
2: O1-N2-C4-O5 31°; N2-C4-O5-H12 -45°; N2-C4-C6-C7 -109°; C6-C7-C8-F9 7°, 5.11
3: O1-N2-C4-O5 -149°; N2-C4-O5-H12 -59°; N2-C4-C6-C7 4°; C6-C7-C8-F9 -124°, 5.51

O=[N+]([O-])[C@H](O)/C=C\C(F)F

1: O1-N2-C4-O5 -157°; N2-C4-O5-H12 -51°; N2-C4-C6-C7 129°; C6-C7-C8-F9 167°, 0.00
2: O1-N2-C4-O5 -22°; N2-C4-O5-H12 41°; N2-C4-C6-C7 -76°; C6-C7-C8-F9 -151°, 1.10
3: O1-N2-C4-O5 24°; N2-C4-O5-H12 -40°; N2-C4-C6-C7 165°; C6-C7-C8-F9 168°, 6.59
4: O1-N2-C4-O5 -26°; N2-C4-O5-H12 38°; N2-C4-C6-C7 -107°; C6-C7-C8-F9 21°, 7.77

O=[N+]([O-])[C@H](O)/C=C/O

1: O1-N2-C4-O5 22°; N2-C4-O5-H10 -33°; N2-C4-C6-C7 124°; C6-C7-O8-H13 2°; hydrogen bond O5-H···O1 2.05 Å, 0.00
2: O1-N2-C4-O5 37°; N2-C4-O5-H10 -48°; N2-C4-C6-C7 -114°; C6-C7-O8-H13 -1°, 0.98
3: O1-N2-C4-O5 23°; N2-C4-O5-H10 -32°; N2-C4-C6-C7 124°; C6-C7-O8-H13 -178°; hydrogen bond O5-H···O1 2.04 Å, 3.41
4: O1-N2-C4-O5 -145°; N2-C4-O5-H10 -64°; N2-C4-C6-C7 7°; C6-C7-O8-H13 0°, 5.41
5: O1-N2-C4-O5 -156°; N2-C4-O5-H10 179°; N2-C4-C6-C7 98°; C6-C7-O8-H13 3°, 23.42

O=[N+]([O-])/C=C/[C@H](O)C(F)F

1: O1-N2-C4-C5 -2°; C4-C5-C6-O7 -2°; C5-C6-O7-H14 177°; C5-C6-C8-F9 -179°, 0.00
2: O1-N2-C4-C5 -179°; C4-C5-C6-O7 -8°; C5-C6-O7-H14 -67°; C5-C6-C8-F9 -55°, 4.44
3: O1-N2-C4-C5 -179°; C4-C5-C6-O7 3°; C5-C6-O7-H14 -173°; C5-C6-C8-F9 62°, 6.54
4: O1-N2-C4-C5 -178°; C4-C5-C6-O7 -137°; C5-C6-O7-H14 -178°; C5-C6-C8-F9 175°, 7.50
5: O1-N2-C4-C5 0°; C4-C5-C6-O7 -117°; C5-C6-O7-H14 -60°; C5-C6-C8-F9 59°, 9.33

O=[N+]([O-])/C=C/[C@H](O)Cc1ccccc1

1: O1-N2-C4-C5 -179°; C4-C5-C6-O7 3°; C5-C6-O7-H18 -175°; C5-C6-C8-C9 -180°; C6-C8-C9-C10 82°, 0.00
2: O1-N2-C4-C5 179°; C4-C5-C6-O7 1°; C5-C6-O7-H18 -180°; C5-C6-C8-C9 -63°; C6-C8-C9-C10 -78°, 5.96
3: O1-N2-C4-C5 -180°; C4-C5-C6-O7 -131°; C5-C6-O7-H18 60°; C5-C6-C8-C9 -66°; C6-C8-C9-C10 -80°, 7.43
4: O1-N2-C4-C5 -179°; C4-C5-C6-O7 -120°; C5-C6-O7-H18 -72°; C5-C6-C8-C9 64°; C6-C8-C9-C10 88°, 7.89

O=[N+]([O-])/C=C/[C@H](O)Cl

1: O1-N2-C4-C5 1°; C4-C5-C6-O7 1°; C5-C6-O7-H12 179°, 0.00
2: O1-N2-C4-C5 2°; C4-C5-C6-O7 -129°; C5-C6-O7-H12 -180°, 4.10
3: O1-N2-C4-C5 178°; C4-C5-C6-O7 132°; C5-C6-O7-H12 174°, 6.17
4: O1-N2-C4-C5 177°; C4-C5-C6-O7 -125°; C5-C6-O7-H12 66°, 17.88